Effects of one substituent (computed, isolated molecules, 298.15 K, from a machine-learned potential, ±0.02 eV)

Deprotonation enthalpy

substituent: molecule; product; deprotonation enthalpy (eV)
- nitro: O=CCC(CCl)[N+](=O)[O-]; O=C[CH-]C(CCl)[N+](=O)[O-]; 14.755
- cyano: N#CC(CCl)CC=O; N#CC([CH-]C=O)CCl; 14.831
- formyl: O=CCC(C=O)CCl; O=C[CH-]C(C=O)CCl; 15.132
- propargyl: C#CCC(CCl)CC=O; C#CCC([CH-]C=O)CCl; 15.265
- amino: NC(CCl)CC=O; NC([CH-]C=O)CCl; 15.276
- H: O=CCCCCl; O=C[CH-]CCCl; 15.426

Proton affinity

substituent: molecule; product; proton affinity (eV)
- nitro: CC(=O)Nc1ccnc([N+](=O)[O-])n1; CC(=O)Nc1ccnc([N+](=O)[O-])[nH+]1; 9.066
- methylsulfonyl: CC(=O)Nc1ccnc(S(C)(=O)=O)n1; CC(=O)Nc1ccnc(S(C)(=O)=O)[nH+]1; 9.371
- methoxycarbonyl: COC(=O)c1nccc(NC(C)=O)n1; COC(=O)c1nccc(NC(C)=O)[nH+]1; 9.729
- carbamoyl: CC(=O)Nc1ccnc(C(N)=O)n1; CC(=O)Nc1ccnc(C(N)=O)[nH+]1; 9.760
- methylthio: CSc1nccc(NC(C)=O)n1; CSc1nccc(NC(C)=O)[nH+]1; 9.772
- ethyl: CCc1nccc(NC(C)=O)n1; CCc1nccc(NC(C)=O)[nH+]1; 9.806
- phenyl: CC(=O)Nc1ccnc(-c2ccccc2)n1; CC(=O)Nc1ccnc(-c2ccccc2)[nH+]1; 9.852
- cyclopropyl: CC(=O)Nc1ccnc(C2CC2)n1; CC(=O)Nc1ccnc(C2CC2)[nH+]1; 9.886